Electron affinities of radicals (computed, gas phase, 298.15 K, machine-learned potential, ±0.03 eV)

{"radical": "N#CC1=CC=C(C=O)[N]1", "anion": "N#Cc1ccc(C=O)[n-]1", "electron_affinity_ev": 3.765}
{"radical": "[C]#CC1(Cl)C(NS(=O)(=O)c2ccccn2)C1[N+](=O)[O-]", "anion": "[C-]#CC1(Cl)C(NS(=O)(=O)c2ccccn2)C1[N+](=O)[O-]", "electron_affinity_ev": 4.271}
{"radical": "C#CC1(Cl)C([N]S(=O)(=O)c2ccccn2)C1[N+](=O)[O-]", "anion": "C#CC1(Cl)C([N-]S(=O)(=O)c2ccccn2)C1[N+](=O)[O-]", "electron_affinity_ev": 4.000}